Distorted molecules: computed positions (Å), displacements from the relaxed shape (Å), forces (kcal/mol/Å, ±0.2) and work on the way back, half of force times distance (kcal/mol); atoms in the order of the SMILES, hydrogens last

**COc1ccc(CCO)cc1**

{"atoms": ["C", "O", "C", "C", "C", "C", "C", "C", "O", "C", "C", "H", "H", "H", "H", "H", "H", "H", "H", "H", "H", "H", "H"],
 "positions": [[2.363, -2.709, -1.815], [2.504, -1.796, -0.689], [1.393, -1.179, -0.241], [1.548, -0.318, 0.883], [0.498, 0.389, 1.377], [-0.783, 0.344, 0.774], [-1.899, 1.225, 1.279], [-1.755, 2.611, 0.818], [-1.845, 2.748, -0.604], [-0.9, -0.44, -0.4], [0.182, -1.16, -0.896], [2.064, -2.079, -2.673], [3.313, -3.149, -1.93], [1.587, -3.421, -1.666], [2.513, -0.321, 1.369], [0.625, 1.02, 2.247], [-2.869, 0.781, 0.961], [-1.914, 1.181, 2.333], [-0.898, 3.074, 1.166], [-2.619, 3.213, 1.192], [-1.158, 2.189, -0.986], [-1.916, -0.46, -0.859], [-0.001, -1.757, -1.793]],
 "displacements": [[0.027, -0.052, -0.022], [0.016, 0.025, -0.026], [0.005, -0.046, 0.015], [-0.005, 0.025, -0.001], [0.008, 0.001, -0.002], [-0.016, -0.01, 0.01], [0.0, 0.029, -0.005], [0.035, -0.028, 0.013], [0.016, 0.006, 0.002], [0.011, -0.008, -0.028], [0.031, 0.017, -0.006], [-0.013, -0.001, 0.008], [0.016, -0.012, 0.013], [0.015, -0.004, -0.044], [-0.009, 0.004, 0.005], [-0.007, 0.028, -0.02], [-0.016, -0.006, 0.013], [-0.014, -0.009, -0.043], [-0.039, -0.005, -0.01], [0.0, -0.016, 0.002], [0.013, 0.008, -0.015], [-0.043, 0.019, 0.007], [0.004, 0.022, -0.023]],
 "forces": [[-18.2, 60.6, 5.4], [4.9, -26.3, -4.4], [2.3, 34.3, 7.0], [19.1, -33.9, -14.4], [-30.6, 12.4, 1.9], [16.8, -11.3, -22.0], [-10.5, -50.9, -21.6], [-68.8, 28.9, -27.8], [6.2, -6.2, 3.6], [-27.7, 25.0, 30.2], [-18.7, -21.0, -20.2], [9.5, -11.9, 1.4], [20.2, -10.6, -5.6], [-11.9, -16.7, 9.6], [1.6, 3.2, 0.5], [2.8, -0.7, 1.2], [12.5, 11.2, -0.1], [1.5, 3.1, 31.8], [45.6, 17.7, 17.8], [14.7, -9.1, -4.5], [-2.7, 2.1, 1.2], [25.7, -3.9, 1.9], [5.7, 4.1, 7.0]],
 "work": [[1.9], [0.2], [0.7], [0.5], [0.1], [0.2], [0.7], [1.8], [0.0], [0.7], [0.4], [0.1], [-0.2], [0.3], [0.0], [0.0], [0.1], [0.7], [1.0], [-0.1], [0.0], [0.6], [0.0]]}

Sum of the work: 9.7 kcal/mol. Energy above the relaxed shape: 9.7 kcal/mol

**CC(C)(C)C[C@@H](O)CON=O**

{"atoms": ["C", "C", "C", "C", "C", "C", "O", "C", "O", "N", "O", "H", "H", "H", "H", "H", "H", "H", "H", "H", "H", "H", "H", "H", "H", "H"],
 "positions": [[1.659, -1.583, -0.165], [0.058, -1.346, 0.34], [-0.839, -2.079, -0.768], [-0.026, -2.284, 1.555], [-0.201, 0.05, 0.675], [0.179, 1.022, -0.431], [-0.675, 0.979, -1.38], [-0.196, 2.491, 0.217], [0.231, 3.368, -0.755], [-0.886, 4.375, -1.131], [-0.723, 5.164, -1.723], [2.218, -1.105, 0.605], [1.794, -1.21, -1.094], [1.855, -2.57, -0.137], [-0.728, -1.408, -1.852], [-0.666, -3.086, -0.876], [-1.992, -1.954, -0.318], [0.592, -1.924, 2.329], [0.222, -3.22, 1.413], [-1.127, -2.067, 1.967], [0.279, 0.254, 1.574], [-1.264, 0.029, 0.95], [1.111, 1.075, -0.584], [-0.375, 1.668, -2.124], [0.563, 2.598, 0.977], [-1.21, 2.667, 0.524]],
 "displacements": [[0.103, -0.023, -0.047], [-0.049, 0.08, -0.004], [-0.015, -0.071, -0.048], [0.051, -0.065, -0.082], [0.036, 0.009, 0.017], [0.036, -0.071, -0.064], [-0.051, 0.071, 0.164], [-0.081, 0.017, 0.011], [0.013, -0.082, 0.036], [-0.013, 0.025, -0.147], [-0.109, 0.014, 0.072], [-0.025, -0.005, 0.01], [0.084, -0.112, -0.002], [0.03, 0.044, 0.07], [-0.002, 0.074, -0.187], [-0.074, -0.023, 0.0], [-0.127, -0.018, 0.083], [-0.024, -0.045, -0.079], [0.118, 0.061, -0.051], [-0.034, 0.042, -0.054], [0.011, -0.056, -0.017], [0.048, -0.091, 0.107], [-0.098, 0.058, 0.019], [0.012, 0.054, 0.027], [0.055, -0.058, -0.104], [-0.042, 0.077, 0.057]],
 "forces": [[-91.6, 53.1, 74.0], [75.4, -123.3, -52.7], [-59.2, 149.7, -5.2], [-98.4, 145.8, 28.2], [-32.1, -13.4, -33.9], [-159.8, 72.8, 190.8], [-50.3, 10.8, -199.6], [74.6, -38.1, 0.2], [38.3, 30.7, -43.8], [-177.4, -437.4, 359.8], [137.8, 432.9, -342.7], [19.8, 12.7, 6.0], [14.8, 31.7, -64.9], [13.0, -78.2, -0.3], [-13.9, -52.5, 71.0], [17.8, -49.6, -6.7], [62.2, -7.2, -36.5], [21.7, 14.0, 24.4], [14.0, -110.8, -25.6], [47.5, -28.8, -14.4], [29.5, 15.4, 34.8], [-3.2, 20.0, -9.9], [165.8, -0.9, -39.7], [-25.7, -50.0, 57.2], [-7.8, 8.0, 27.8], [-12.8, -7.5, 1.6]],
 "work": [[7.1], [6.7], [4.7], [8.4], [0.9], [11.6], [14.7], [3.3], [1.8], [30.8], [16.8], [0.2], [1.1], [1.5], [8.6], [0.1], [5.4], [1.5], [1.9], [1.0], [0.6], [1.5], [8.5], [0.7], [1.9], [0.0]]}

Sum of the work: 141.4 kcal/mol. Energy above the relaxed shape: 139.1 kcal/mol